**Geometry and vibrations (calculated, gas phase, Å, at the energy minimum)**

CC(C)(C)OC[Si](C)(C)c1cnno1, C9H18N2O2Si

32
C9H18N2O2Si
C 1.39 0.36 -2.74
C 0.31 1.01 -1.89
C -0.97 1.18 -2.69
C 0.77 2.36 -1.35
O -0.09 0.15 -0.81
C 0.93 -0.25 0.11
Si 0.10 -1.28 1.44
C -0.75 -2.76 0.69
C 1.32 -1.76 2.75
C -1.20 -0.17 2.21
C -1.88 0.93 1.78
N -2.73 1.32 2.79
N -2.61 0.56 3.78
O -1.63 -0.43 3.46
H 1.07 -0.64 -3.05
H 1.56 0.95 -3.63
H 2.33 0.28 -2.20
H -0.80 1.82 -3.55
H -1.75 1.62 -2.07
H -1.32 0.21 -3.05
H 0.95 3.04 -2.18
H 1.70 2.27 -0.79
H 0.01 2.79 -0.71
H 1.42 0.61 0.56
H 1.71 -0.84 -0.39
H -0.02 -3.46 0.28
H -1.41 -2.44 -0.12
H -1.35 -3.29 1.44
H 0.83 -2.27 3.57
H 1.82 -0.88 3.16
H 2.09 -2.42 2.35
H -1.83 1.44 0.84

Frequencies (harmonic, cm-1): 14, 27, 40, 66, 92, 103, 120, 143, 162, 176, 192, 201, 211, 218, 263, 273, 285, 334, 342, 345, 418, 437, 457, 494, 613, 664, 666, 692, 706, 729, 742, 762, 785, 830, 845, 871, 876, 897, 925, 935, 958, 979, 1018, 1042, 1050, 1092, 1103, 1166, 1231, 1236, 1276, 1286, 1290, 1293, 1299, 1323, 1401, 1406, 1421, 1425, 1458, 1460, 1466, 1472, 1478, 1482, 1490, 1493, 1507, 1508, 1525, 1550, 2982, 3025, 3033, 3034, 3039, 3040, 3045, 3116, 3117, 3118, 3119, 3121, 3123, 3124, 3126, 3128, 3130, 3303
Zero-point energy: 165.6 kcal/mol
Entropy at 298.15 K (vibrations below 60 cm^-1 counted as 60): 563.1 J/(mol K)
Rotational constants (GHz): 0.856, 0.387, 0.312

CC(C)[C@H]1C=C1B(O)O, C6H11BO2

20
C6H11BO2
C 1.78 -1.67 -0.91
C 0.48 -0.96 -0.53
C -0.34 -1.83 0.43
C 0.77 0.39 0.10
C 0.83 1.63 -0.72
C -0.23 1.53 0.02
B -1.57 2.08 0.56
O -2.27 1.43 1.54
O -2.07 3.24 0.06
H 1.58 -2.64 -1.36
H 2.36 -1.07 -1.61
H 2.39 -1.83 -0.02
H -0.11 -0.79 -1.43
H -1.32 -1.38 0.62
H -0.52 -2.82 0.01
H 0.18 -1.95 1.38
H 1.40 0.32 0.98
H 1.40 2.21 -1.43
H -1.83 0.63 1.82
H -2.90 3.48 0.48

Frequencies (harmonic, cm-1): 35, 42, 80, 137, 228, 234, 253, 289, 333, 361, 427, 482, 527, 544, 596, 643, 662, 767, 840, 901, 927, 937, 969, 1007, 1028, 1038, 1064, 1153, 1163, 1185, 1214, 1311, 1342, 1355, 1399, 1409, 1418, 1436, 1492, 1498, 1510, 1516, 1774, 3020, 3026, 3027, 3046, 3091, 3099, 3103, 3111, 3268, 3855, 3875
Zero-point energy: 104.4 kcal/mol
Entropy at 298.15 K (vibrations below 60 cm^-1 counted as 60): 420.0 J/(mol K)
Rotational constants (GHz): 3.090, 0.883, 0.726